Computed electron affinities of radicals (isolated molecules, 298.15 K, ±0.02 eV)

{"radical": "CC(C)[C](N)C(=O)OCC(C)(C)C", "anion": "CC(C)[C-](N)C(=O)OCC(C)(C)C", "electron_affinity_ev": 1.079}
{"radical": "CC(C)[C](N)C(=O)OCC(F)(F)F", "anion": "CC(C)[C-](N)C(=O)OCC(F)(F)F", "electron_affinity_ev": 1.383}
{"radical": "CC(C)C([NH])C(=O)OCC(C)(C)C", "anion": "CC(C)C([NH-])C(=O)OCC(C)(C)C", "electron_affinity_ev": 1.395}
{"radical": "CC(C)C([NH])C(=O)OCC(F)(F)F", "anion": "CC(C)C([NH-])C(=O)OCC(F)(F)F", "electron_affinity_ev": 1.601}
{"radical": "CC(C)[C](N)C(=O)OCC(N)=O", "anion": "CC(C)[C-](N)C(=O)OCC(N)=O", "electron_affinity_ev": 1.625}
{"radical": "CC(C)C(N)C(=O)O[CH]C(N)=O", "anion": "CC(C)C(N)C(=O)O[CH-]C(N)=O", "electron_affinity_ev": 1.730}
{"radical": "CC(C)C(N)C(=O)O[CH]C(=O)O", "anion": "CC(C)C(N)C(=O)O[CH-]C(=O)O", "electron_affinity_ev": 2.003}
{"radical": "CC(C)[C](N)C(=O)OCC(=O)O", "anion": "CC(C)[C-](N)C(=O)OCC(=O)O", "electron_affinity_ev": 2.073}
{"radical": "CC(C)C(N)C(=O)OCC([NH])=O", "anion": "CC(C)C(N)C(=O)OCC([NH-])=O", "electron_affinity_ev": 3.406}
{"radical": "CC(C)C(N)C(=O)OCC([O])=O", "anion": "CC(C)C(N)C(=O)OCC(=O)[O-]", "electron_affinity_ev": 4.037}